Bond dissociation enthalpy by substituent, computed (isolated molecules, 298.15 K, ±2 kJ/mol):

substituent	molecule	product	bond dissociation enthalpy (kJ/mol)
mercapto	O=C(O)C(S)Cc1cccs1	O=C(O)[C](S)Cc1cccs1 + [H]	352
4-methoxyphenyl	COc1ccc(C(Cc2cccs2)C(=O)O)cc1	COc1ccc([C](Cc2cccs2)C(=O)O)cc1 + [H]	356
phenoxy	O=C(O)C(Cc1cccs1)Oc1ccccc1	O=C(O)[C](Cc1cccs1)Oc1ccccc1 + [H]	370
ethyl	CCC(Cc1cccs1)C(=O)O	CC[C](Cc1cccs1)C(=O)O + [H]	381
chloromethyl	O=C(O)C(CCl)Cc1cccs1	O=C(O)[C](CCl)Cc1cccs1 + [H]	385
H	O=C(O)CCc1cccs1	O=C(O)[CH]Cc1cccs1 + [H]	397
trifluoromethyl	O=C(O)C(Cc1cccs1)C(F)(F)F	O=C(O)[C](Cc1cccs1)C(F)(F)F + [H]	405

substituent	molecule	product	bond dissociation enthalpy (kJ/mol)
methylthio	CSCCCCC#N	CSCC[CH]CC#N + [H]	415
hydroxy	N#CCCCCO	N#CC[CH]CCO + [H]	415
methoxycarbonyl	COC(=O)CCCCC#N	COC(=O)CC[CH]CC#N + [H]	417
methoxy	COCCCCC#N	COCC[CH]CC#N + [H]	418
methylsulfonyl	CS(=O)(=O)CCCCC#N	CS(=O)(=O)CC[CH]CC#N + [H]	418
tert-butyl	CC(C)(C)CCCCC#N	CC(C)(C)CC[CH]CC#N + [H]	419
vinyl	C=CCCCCC#N	C=CCC[CH]CC#N + [H]	419
acetoxy	CC(=O)OCCCCC#N	CC(=O)OCC[CH]CC#N + [H]	419
formyl	N#CCCCCC=O	N#CC[CH]CCC=O + [H]	419
dimethylamino	CN(C)CCCCC#N	CN(C)CC[CH]CC#N + [H]	420
ethyl	CCCCCCC#N	CCCC[CH]CC#N + [H]	420
chloro	N#CCCCCCl	N#CC[CH]CCCl + [H]	420

substituent	molecule	product	bond dissociation enthalpy (kJ/mol)
methylthio	CSC(N)NC(=O)c1ccccc1	CSC(N)[N]C(=O)c1ccccc1 + [H]	432
mercapto	NC(S)NC(=O)c1ccccc1	NC(S)[N]C(=O)c1ccccc1 + [H]	435
isopropyl	CC(C)C(N)NC(=O)c1ccccc1	CC(C)C(N)[N]C(=O)c1ccccc1 + [H]	440
benzyl	NC(Cc1ccccc1)NC(=O)c1ccccc1	NC(Cc1ccccc1)[N]C(=O)c1ccccc1 + [H]	442
trifluoromethyl	NC(NC(=O)c1ccccc1)C(F)(F)F	NC([N]C(=O)c1ccccc1)C(F)(F)F + [H]	445
vinyl	C=CC(N)NC(=O)c1ccccc1	C=CC(N)[N]C(=O)c1ccccc1 + [H]	446
amino	NC(N)NC(=O)c1ccccc1	NC(N)[N]C(=O)c1ccccc1 + [H]	448
acetoxy	CC(=O)OC(N)NC(=O)c1ccccc1	CC(=O)OC(N)[N]C(=O)c1ccccc1 + [H]	448
cyano	N#CC(N)NC(=O)c1ccccc1	N#CC(N)[N]C(=O)c1ccccc1 + [H]	449
formyl	NC(C=O)NC(=O)c1ccccc1	NC(C=O)[N]C(=O)c1ccccc1 + [H]	457
acetyl	CC(=O)C(N)NC(=O)c1ccccc1	CC(=O)C(N)[N]C(=O)c1ccccc1 + [H]	459
carboxy	NC(NC(=O)c1ccccc1)C(=O)O	NC([N]C(=O)c1ccccc1)C(=O)O + [H]	459